**Bonds broken and formed, computed (gas phase, 298.15 K, bond dissociation enthalpies in kcal/mol, machine-learned potential, ±0.5 kcal/mol)**

CC(C)N1CCOC(C=O)C1 + hydrogen ([H][H]) → CC(C)N1CCOCC1 + formaldehyde (C=O)
Broken: C-C in CC(C)N1CCOC(C=O)C1 80.7, H-H in hydrogen ([H][H]) 104.1
Formed: C-H in CC(C)N1CCOCC1 96.8, C-H in formaldehyde (C=O) 88.1
ΔH = 184.8 - 184.9 = -0.1 kcal/mol

CCc1cc2ccc(N)cc2o1 + hydrogen ([H][H]) → methane (C) + Cc1cc2ccc(N)cc2o1
Broken: C-C in CCc1cc2ccc(N)cc2o1 73.3, H-H in hydrogen ([H][H]) 104.1
Formed: C-H in methane (C) 104.7, C-H in Cc1cc2ccc(N)cc2o1 85.5
ΔH = 177.4 - 190.2 = -12.8 kcal/mol

FC(F)(F)C1COCO1 + methane (C) → fluoromethane (CF) + FC(F)C1COCO1
Broken: F-C in FC(F)(F)C1COCO1 127.7, C-H in methane (C) 104.7
Formed: F-C in fluoromethane (CF) 110.3, C-H in FC(F)C1COCO1 102.7
ΔH = 232.4 - 213.0 = 19.4 kcal/mol

COCC(=O)N(C)C + hydrogen sulfide (S) → CN(C)C(=O)S + dimethyl ether (COC)
Broken: C-C in COCC(=O)N(C)C 80.1, S-H in hydrogen sulfide (S) 90.9
Formed: C-S in CN(C)C(=O)S 73.6, C-H in dimethyl ether (COC) 96.1
ΔH = 171.0 - 169.7 = 1.3 kcal/mol